Calculated positions (bohr) and forces (hartree/bohr, ±0.00018), distorted molecules. Atoms in the order of the SMILES, hydrogens last

# COCOS(C)(=O)=O

Energy above the relaxed shape: 0.1916 hartree

atom x y z Fx Fy Fz
C1 0.204 4.224 -0.759 0.0066 -0.0151 0.1184
O2 2.059 1.824 -0.382 -0.0302 0.1729 0.0936
C3 1.556 0.626 -2.251 0.0334 -0.2552 -0.0436
O4 -0.794 -1.070 -2.229 -0.0041 -0.0318 0.0652
S5 -0.637 -3.477 0.035 -0.3989 0.2030 -0.0286
C6 -1.315 -1.871 3.037 0.1506 -0.0727 -0.0203
O7 1.421 -4.652 -0.003 0.3577 -0.1726 -0.0014
O8 -2.886 -4.905 -0.487 0.0050 0.0117 0.0011
H9 0.894 5.560 0.929 -0.0169 -0.0257 -0.0452
H10 0.570 4.950 -2.578 -0.0020 0.0053 -0.0182
H11 -1.820 3.497 -0.176 0.0427 0.0160 -0.0249
H12 3.015 -1.107 -2.159 -0.0147 0.0349 -0.0148
H13 1.229 0.828 -4.077 0.0007 0.0612 -0.0868
H14 0.381 -0.652 3.188 -0.0175 0.0007 0.0102
H15 -1.119 -3.532 4.299 -0.0071 0.0154 -0.0008
H16 -2.951 -1.097 2.931 -0.1054 0.0521 -0.0039

# OCCc1ccc(C(F)(F)F)cc1

Energy above the relaxed shape: 0.0417 hartree

atom x y z Fx Fy Fz
O1 -1.987 -0.159 5.703 -0.0055 -0.0074 -0.0129
C2 0.474 -1.213 5.635 -0.0358 -0.0430 -0.1008
C3 2.184 0.263 3.877 0.0146 0.0508 0.0401
C4 1.176 0.359 1.307 -0.0170 0.0044 -0.0439
C5 1.676 -1.642 -0.320 -0.0108 0.0226 -0.0380
C6 0.818 -1.647 -2.917 0.0036 -0.0204 0.0341
C7 -0.715 0.260 -3.729 0.0049 0.0085 0.0114
C8 -1.795 0.285 -6.316 0.0287 -0.0323 -0.0036
F9 -2.000 2.576 -7.207 -0.0144 0.0136 -0.0089
F10 -0.183 -0.981 -7.937 -0.0199 0.0075 0.0105
F11 -4.018 -0.937 -6.351 0.0024 0.0097 -0.0094
C12 -1.261 2.243 -2.066 -0.0202 0.0094 -0.0285
C13 -0.443 2.359 0.312 0.0358 0.0090 0.0964
H14 -2.762 -0.528 4.060 0.0071 0.0060 0.0181
H15 1.204 -1.207 7.361 0.0259 -0.0034 0.0770
H16 0.374 -3.301 4.781 0.0027 0.0386 0.0244
H17 2.190 2.325 4.679 0.0030 -0.0345 -0.0131
H18 4.166 -0.445 4.087 -0.0165 0.0035 -0.0094
H19 2.965 -3.056 0.240 0.0094 -0.0172 0.0072
H20 1.164 -3.294 -4.101 0.0041 0.0070 0.0022
H21 -2.412 3.775 -2.666 -0.0087 0.0087 -0.0103
H22 -0.860 4.057 1.767 0.0066 -0.0410 -0.0427